# Acidities, computed (isolated molecules, 298.15 K, ±2 kJ/mol)

## Cc1ccc(C2C(=O)NC(=O)C2O)cc1

ion formed: atom, deprotonation enthalpy (kJ/mol)
- Cc1ccc(C2C(=O)[N-]C(=O)C2O)cc1: N, 1396
- Cc1ccc([C-]2C(=O)NC(=O)C2O)cc1: C, 1419
- Cc1ccc(C2C(=O)NC(=O)C2[O-])cc1: O, 1478
- Cc1ccc(C2C(=O)NC(=O)[C-]2O)cc1: C, 1491

## CC(=O)Oc1coc(CO)n1

- [CH2-]C(=O)Oc1coc(CO)n1: C, 1494
- CC(=O)Oc1coc(C[O-])n1: O, 1528

## CC=C=CCC(C)=O

- CC=C=C[CH-]C(C)=O: C, 1476
- [CH2-]C(=O)CC=C=CC: C, 1522

## N#CCC(Cl)CCCO

- N#CCC(Cl)CCC[O-]: O, 1492

## O=C(O)C1CC(=O)N(C(F)(F)F)C1

- O=C([O-])C1CC(=O)N(C(F)(F)F)C1: O, 1376
- O=C(O)[C-]1CC(=O)N(C(F)(F)F)C1: C, 1463
- O=C(O)C1[CH-]C(=O)N(C(F)(F)F)C1: C, 1477

## O=[N+]([O-])CC#CCC(F)(F)F

- O=[N+]([O-])[CH-]C#CCC(F)(F)F: C, 1405

## CN(C)c1csc(CN)n1

- CN(C)c1csc(C[NH-])n1: N, 1604